Calculated effects of one substituent (gas phase, 298.15 K, ±0.5 kcal/mol):

Bond dissociation enthalpy

{"substituent": "H", "molecule": "CC(C)OS(C)(=O)=O", "product": "[CH3] + C[CH]OS(C)(=O)=O", "bond_dissociation_enthalpy_kcal_per_mol": 90.1}
{"substituent": "mercapto", "molecule": "CC(CS)OS(C)(=O)=O", "product": "[CH3] + CS(=O)(=O)O[CH]CS", "bond_dissociation_enthalpy_kcal_per_mol": 90.2}
{"substituent": "methylsulfonyl", "molecule": "CC(CS(C)(=O)=O)OS(C)(=O)=O", "product": "[CH3] + CS(=O)(=O)C[CH]OS(C)(=O)=O", "bond_dissociation_enthalpy_kcal_per_mol": 90.3}
{"substituent": "benzyl", "molecule": "CC(CCc1ccccc1)OS(C)(=O)=O", "product": "[CH3] + CS(=O)(=O)O[CH]CCc1ccccc1", "bond_dissociation_enthalpy_kcal_per_mol": 90.4}
{"substituent": "aminomethyl", "molecule": "CC(CCN)OS(C)(=O)=O", "product": "[CH3] + CS(=O)(=O)O[CH]CCN", "bond_dissociation_enthalpy_kcal_per_mol": 91.6}
{"substituent": "carboxy", "molecule": "CC(CC(=O)O)OS(C)(=O)=O", "product": "[CH3] + CS(=O)(=O)O[CH]CC(=O)O", "bond_dissociation_enthalpy_kcal_per_mol": 91.8}
{"substituent": "ethynyl", "molecule": "C#CCC(C)OS(C)(=O)=O", "product": "C#CC[CH]OS(C)(=O)=O + [CH3]", "bond_dissociation_enthalpy_kcal_per_mol": 92.4}
{"substituent": "cyclopropyl", "molecule": "CC(CC1CC1)OS(C)(=O)=O", "product": "[CH3] + CS(=O)(=O)O[CH]CC1CC1", "bond_dissociation_enthalpy_kcal_per_mol": 92.5}

Proton affinity

{"substituent": "fluoro", "molecule": "NN1CCN(F)CC1", "product": "NN1CC[NH+](F)CC1", "proton_affinity_kcal_per_mol": 208.3}
{"substituent": "ethynyl", "molecule": "C#CN1CCN(N)CC1", "product": "C#C[NH+]1CCN(N)CC1", "proton_affinity_kcal_per_mol": 210.1}
{"substituent": "bromo", "molecule": "NN1CCN(Br)CC1", "product": "NN1CC[NH+](Br)CC1", "proton_affinity_kcal_per_mol": 214.3}
{"substituent": "hydroxy", "molecule": "NN1CCN(O)CC1", "product": "NN1CC[NH+](O)CC1", "proton_affinity_kcal_per_mol": 216.2}
{"substituent": "methoxy", "molecule": "CON1CCN(N)CC1", "product": "CO[NH+]1CCN(N)CC1", "proton_affinity_kcal_per_mol": 220.0}
{"substituent": "vinyl", "molecule": "C=CN1CCN(N)CC1", "product": "C=C[NH+]1CCN(N)CC1", "proton_affinity_kcal_per_mol": 221.6}
{"substituent": "acetoxy", "molecule": "CC(=O)ON1CCN(N)CC1", "product": "CC(=O)O[NH+]1CCN(N)CC1", "proton_affinity_kcal_per_mol": 222.7}
{"substituent": "hydroxymethyl", "molecule": "NN1CCN(CO)CC1", "product": "NN1CC[NH+](CO)CC1", "proton_affinity_kcal_per_mol": 225.7}
{"substituent": "cyclopropyl", "molecule": "NN1CCN(C2CC2)CC1", "product": "NN1CC[NH+](C2CC2)CC1", "proton_affinity_kcal_per_mol": 228.6}
{"substituent": "methyl", "molecule": "CN1CCN(N)CC1", "product": "C[NH+]1CCN(N)CC1", "proton_affinity_kcal_per_mol": 228.7}
{"substituent": "ethyl", "molecule": "CCN1CCN(N)CC1", "product": "CC[NH+]1CCN(N)CC1", "proton_affinity_kcal_per_mol": 231.0}
{"substituent": "benzyl", "molecule": "NN1CCN(Cc2ccccc2)CC1", "product": "NN1CC[NH+](Cc2ccccc2)CC1", "proton_affinity_kcal_per_mol": 232.6}

{"substituent": "cyano", "molecule": "N#CN1CCN(S)CC1", "product": "N#CN1CC[NH+](S)CC1", "proton_affinity_kcal_per_mol": 203.9}
{"substituent": "nitro", "molecule": "O=[N+]([O-])N1CCN(S)CC1", "product": "O=[N+]([O-])N1CC[NH+](S)CC1", "proton_affinity_kcal_per_mol": 204.3}
{"substituent": "formyl", "molecule": "O=CN1CCN(S)CC1", "product": "O=CN1CC[NH+](S)CC1", "proton_affinity_kcal_per_mol": 207.7}
{"substituent": "carboxy", "molecule": "O=C(O)N1CCN(S)CC1", "product": "O=C(O)N1CC[NH+](S)CC1", "proton_affinity_kcal_per_mol": 210.0}
{"substituent": "acetyl", "molecule": "CC(=O)N1CCN(S)CC1", "product": "CC(=O)N1CC[NH+](S)CC1", "proton_affinity_kcal_per_mol": 210.5}
{"substituent": "bromo", "molecule": "SN1CCN(Br)CC1", "product": "S[NH+]1CCN(Br)CC1", "proton_affinity_kcal_per_mol": 210.9}
{"substituent": "methoxycarbonyl", "molecule": "COC(=O)N1CCN(S)CC1", "product": "COC(=O)N1CC[NH+](S)CC1", "proton_affinity_kcal_per_mol": 212.2}
{"substituent": "methylsulfonyl", "molecule": "CS(=O)(=O)N1CCN(S)CC1", "product": "CS(=O)(=O)N1CC[NH+](S)CC1", "proton_affinity_kcal_per_mol": 212.7}
{"substituent": "hydroxy", "molecule": "ON1CCN(S)CC1", "product": "ON1CC[NH+](S)CC1", "proton_affinity_kcal_per_mol": 214.1}
{"substituent": "methoxy", "molecule": "CON1CCN(S)CC1", "product": "CON1CC[NH+](S)CC1", "proton_affinity_kcal_per_mol": 214.1}
{"substituent": "phenyl", "molecule": "SN1CCN(c2ccccc2)CC1", "product": "S[NH+]1CCN(c2ccccc2)CC1", "proton_affinity_kcal_per_mol": 215.5}
{"substituent": "isopropyl", "molecule": "CC(C)N1CCN(S)CC1", "product": "CC(C)N1CC[NH+](S)CC1", "proton_affinity_kcal_per_mol": 218.1}